## Computed reaction energies (isolated molecules, 298.15 K, from a machine-learned potential, ±0.02 eV)

reaction,type,reaction enthalpy (eV),ΔG (eV)
CNC(=O)OCCl + ClCl ⇌ CNC(=O)OC(Cl)Cl + Cl,chlorination of a saturated carbon,-1.176,-1.157
CNC(=O)OCCl + O ⇌ CNC(=O)O + OCCl,hydrolysis of the C(=O)-O bond,-0.029,-0.087